# Calculated geometry and vibrations (gas phase, Å, at the energy minimum)

## COC[P@@](C)c1cc(B(O)O)ccc1N[C@@H]1CC[C@@](N)(CN)C1, C15H27BN3O3P

Vibrational wavenumbers, cm⁻¹: 21, 25, 36, 50, 50, 61, 78, 94, 104, 120, 131, 136, 152, 162, 182, 191, 210, 226, 231, 253, 264, 274, 292, 324, 326, 328, 359, 364, 383, 401, 415, 434, 446, 460, 472, 507, 514, 548, 572, 575, 637, 648, 668, 686, 704, 716, 756, 760, 779, 801, 829, 831, 843, 877, 886, 896, 911, 918, 920, 927, 944, 953, 963, 988, 989, 1000, 1007, 1025, 1051, 1062, 1067, 1075, 1099, 1132, 1143, 1152, 1159, 1177, 1184, 1192, 1220, 1222, 1246, 1250, 1268, 1288, 1299, 1309, 1314, 1319, 1326, 1343, 1346, 1358, 1363, 1370, 1377, 1379, 1402, 1424, 1440, 1468, 1473, 1481, 1481, 1489, 1496, 1499, 1501, 1504, 1510, 1519, 1552, 1605, 1639, 1661, 1663, 2956, 2981, 2994, 3001, 3024, 3031, 3040, 3052, 3060, 3070, 3080, 3088, 3094, 3118, 3121, 3137, 3140, 3147, 3172, 3206, 3460, 3471, 3513, 3553, 3599, 3886, 3898
Zero-point energy: 267.9 kcal/mol
Entropy at 298.15 K (vibrations below 60 cm^-1 counted as 60): 706.3 J/(mol K)
Rotational constants (GHz): 0.303, 0.136, 0.115

50
COC[P@@](C)c1cc(B(O)O)ccc1N[C@@H]1CC[C@@](N)(CN)C1 C15H27BN3O3P
H 5.180 -2.366 -1.018
H 0.928 0.851 2.602
H -5.464 -2.188 -0.860
H 0.489 0.984 -0.963
H 2.300 -0.414 0.669
H 2.759 0.167 -2.876
N 0.494 1.344 -0.013
C -2.268 -0.755 1.209
N 4.407 -1.769 -0.764
H 4.243 -1.909 0.224
O -2.909 -1.695 4.835
C 4.720 -0.367 -1.036
C -2.459 2.016 -1.364
C 3.452 0.478 -0.982
C -1.959 -0.946 2.563
H -2.798 2.317 -2.355
H -1.610 2.636 -1.084
C 2.448 2.659 -0.704
H -5.250 -2.144 -2.624
H -3.261 2.168 -0.642
H 4.589 2.270 -0.663
C -0.803 -0.319 3.034
H -0.503 -0.439 4.069
H 3.601 0.684 1.156
B -2.861 -1.836 3.478
H 5.461 0.057 -0.348
H -3.156 -1.226 0.806
C 3.709 1.961 -1.231
H 5.137 -0.306 -2.044
C 0.022 0.423 2.200
H -2.402 -0.942 5.138
H -4.046 -0.103 -2.432
H 3.903 2.175 -2.283
O -3.520 -1.883 -1.516
H 1.801 2.212 1.330
H 1.720 2.795 -1.501
O -3.664 -2.820 2.977
H -4.662 -3.541 -1.694
C -4.795 -2.463 -1.682
P -1.907 0.258 -1.413
C -0.296 0.594 0.846
H 2.666 3.643 -0.292
C 1.851 1.711 0.365
C 2.818 0.510 0.412
H -3.532 -2.950 2.038
C -3.596 -0.475 -1.502
N 2.426 0.028 -1.929
H 2.308 -0.974 -1.816
H -4.222 -0.125 -0.670
C -1.491 0.015 0.351

## COC[P@@](C)c1cc(B(O)O)ccc1N[C@@H]1CC[C@](N)(CN)C1, C15H27BN3O3P

Vibrational wavenumbers, cm⁻¹: 21, 28, 32, 37, 44, 84, 90, 96, 109, 114, 135, 156, 170, 181, 194, 209, 218, 237, 245, 256, 269, 273, 298, 311, 329, 346, 371, 376, 385, 413, 431, 441, 453, 464, 481, 492, 511, 521, 525, 584, 590, 640, 676, 680, 689, 702, 720, 744, 763, 793, 842, 855, 861, 865, 869, 887, 900, 902, 907, 911, 914, 932, 948, 982, 991, 995, 1003, 1030, 1033, 1058, 1087, 1091, 1099, 1121, 1128, 1139, 1150, 1170, 1177, 1185, 1208, 1212, 1250, 1275, 1289, 1302, 1306, 1309, 1313, 1319, 1327, 1344, 1346, 1354, 1370, 1380, 1387, 1390, 1397, 1412, 1438, 1464, 1475, 1480, 1483, 1484, 1486, 1491, 1500, 1503, 1516, 1518, 1569, 1616, 1640, 1653, 1670, 2999, 3003, 3006, 3007, 3029, 3034, 3039, 3055, 3073, 3084, 3088, 3095, 3108, 3116, 3116, 3129, 3149, 3155, 3187, 3212, 3476, 3493, 3518, 3563, 3577, 3862, 3898
Zero-point energy: 268.1 kcal/mol
Entropy at 298.15 K (vibrations below 60 cm^-1 counted as 60): 696.4 J/(mol K)
Rotational constants (GHz): 0.367, 0.139, 0.112

50
COC[P@@](C)c1cc(B(O)O)ccc1N[C@@H]1CC[C@](N)(CN)C1 C15H27BN3O3P
H -1.100 -0.814 4.279
H 3.940 1.793 1.832
C -0.090 1.276 -2.885
H 4.421 2.917 5.090
H -0.726 1.627 -2.072
C 0.352 0.325 1.917
O 4.135 2.543 4.254
C 1.265 -0.302 -1.687
C -2.644 -2.609 -0.055
H -3.155 -3.367 0.544
C -1.989 -0.421 -2.880
H -2.004 -0.433 -1.789
O -1.288 -2.506 0.341
C 2.938 1.388 1.863
C 1.103 0.294 0.714
N -0.580 -0.165 -4.817
H -0.674 -1.124 -5.131
H 0.346 0.908 3.961
H -0.149 2.005 -3.692
H -2.921 1.388 -2.889
N -3.017 0.492 -3.350
H -0.114 -0.998 -0.291
N 0.543 -0.242 -0.428
B 2.858 2.069 4.331
P -1.388 -0.230 1.888
C 1.329 1.077 -2.354
H 1.325 1.856 5.532
H 1.640 1.868 -1.674
C 0.934 0.887 3.050
H -0.048 -1.964 -2.235
C -1.164 -2.080 1.689
H 0.299 0.174 -5.189
H -2.654 -2.905 -1.100
H 2.989 0.812 -0.189
C -1.813 -0.252 3.674
C 0.445 -1.104 -2.697
C -0.563 -0.117 -3.349
H 2.259 -0.739 -1.544
H 2.052 1.034 -3.173
H -1.914 -2.582 2.311
O 2.220 2.193 5.538
H -1.886 0.765 4.055
H -2.247 -1.431 -3.216
H 1.118 -1.488 -3.465
H -2.866 0.660 -4.338
H -3.162 -1.653 0.053
H -2.797 -0.710 3.769
C 2.223 1.432 3.063
H -0.173 -2.381 2.028
C 2.397 0.833 0.714

## COC[P@@](C)c1cc(B(O)O)ccc1N[C@H]1CC[C@@](N)(CN)C1, C15H27BN3O3P

Vibrational wavenumbers, cm⁻¹: 19, 27, 28, 33, 35, 47, 74, 78, 91, 107, 114, 123, 130, 165, 182, 205, 214, 228, 248, 253, 258, 279, 286, 311, 323, 340, 357, 373, 394, 405, 409, 415, 449, 469, 479, 491, 495, 518, 537, 566, 593, 632, 668, 677, 680, 715, 753, 761, 769, 787, 805, 827, 841, 842, 867, 877, 884, 903, 910, 926, 935, 942, 960, 990, 1001, 1007, 1020, 1031, 1047, 1061, 1074, 1086, 1130, 1144, 1149, 1151, 1153, 1177, 1183, 1198, 1217, 1217, 1257, 1261, 1275, 1292, 1301, 1304, 1319, 1322, 1332, 1341, 1348, 1353, 1363, 1371, 1386, 1396, 1403, 1408, 1434, 1465, 1468, 1481, 1483, 1486, 1488, 1491, 1492, 1498, 1512, 1516, 1560, 1611, 1641, 1650, 1662, 2969, 2993, 3017, 3023, 3028, 3031, 3042, 3050, 3050, 3073, 3084, 3094, 3097, 3116, 3128, 3138, 3138, 3145, 3201, 3203, 3475, 3502, 3508, 3567, 3592, 3862, 3893
Zero-point energy: 267.5 kcal/mol
Entropy at 298.15 K (vibrations below 60 cm^-1 counted as 60): 715.4 J/(mol K)
Rotational constants (GHz): 0.310, 0.121, 0.098

50
COC[P@@](C)c1cc(B(O)O)ccc1N[C@H]1CC[C@@](N)(CN)C1 C15H27BN3O3P
H -2.956 -4.380 -2.743
P -1.841 -2.191 0.875
O -1.602 -3.820 -1.274
H -0.502 2.341 1.448
C 1.706 -0.433 -0.163
H 2.090 4.169 -0.269
C 0.085 3.917 0.087
H -1.656 -3.288 -3.275
H -3.410 -2.923 -0.820
O 4.656 -3.654 0.820
H -1.490 0.145 0.208
C -0.059 -1.913 0.603
H -0.941 6.475 0.263
C -2.334 -2.703 -0.828
H -1.726 2.215 -2.114
H 0.478 1.664 -1.349
C 2.283 -2.630 0.717
C -1.509 2.415 -1.067
N -0.620 0.261 -0.296
C -1.197 3.897 -0.780
H -2.379 2.097 -0.487
H -1.290 -4.987 -2.893
C 0.188 2.485 0.611
C -1.889 -3.813 1.716
O 2.874 -4.847 1.742
H 2.033 0.508 -0.580
H 3.688 -1.168 -0.030
N 1.230 4.138 -0.806
H -0.846 4.681 1.865
H 3.593 -5.459 1.911
C 0.343 -0.669 0.056
H 1.193 2.236 0.954
H -2.024 4.367 -0.247
H -1.430 -3.729 2.700
H 0.617 -3.799 1.352
C -1.897 -4.129 -2.618
C 2.645 -1.403 0.157
H -2.174 -1.841 -1.488
H -1.392 -4.589 1.139
H 4.899 -2.862 0.343
B 3.315 -3.729 1.095
H -2.936 -4.084 1.852
H 1.141 5.030 -1.277
C 0.914 -2.851 0.926
H 0.679 6.640 0.315
H -1.041 4.461 -1.698
C -0.287 1.640 -0.574
H 0.900 4.841 1.848
N -0.126 6.334 0.845
C 0.004 4.936 1.229